# Enthalpies of homolysis, calculated (gas phase, 298.15 K, ±0.6 kcal/mol)

## N#Cc1cc(CO)nc(C2CC2)c1

bond: radicals formed | enthalpy of homolysis (kcal/mol)
- C-H: N#Cc1cc([CH]O)nc(C2CC2)c1 + [H] | 80.3
- C-O: [CH2]c1cc(C#N)cc(C2CC2)n1 + [OH] | 84.0
- C-C: N#Cc1c[c]nc(C2CC2)c1 + [CH2]O | 97.6
- C-H: N#Cc1cc(CO)nc([C]2CC2)c1 + [H] | 100.5
- O-H: N#Cc1cc(C[O])nc(C2CC2)c1 + [H] | 106.2
- C-H: N#Cc1cc(CO)nc(C2[CH]C2)c1 + [H] | 110.3
- C-C: N#Cc1c[c]nc(CO)c1 + [CH]1CC1 | 113.2
- C-H: N#Cc1[c]c(CO)nc(C2CC2)c1 + [H] | 115.6
- C-H: N#Cc1[c]c(C2CC2)nc(CO)c1 + [H] | 115.6
- C-C: [C]#N + OCc1c[c]cc(C2CC2)n1 | 131.1

## N#Cc1cc(F)cc(C(F)(F)F)n1

- C-C: N#Cc1cc(F)c[c]n1 + F[C](F)F | 103.2
- C-F: N#Cc1cc(F)cc([C](F)F)n1 + [F] | 117.8
- C-H: N#Cc1cc(F)[c]c(C(F)(F)F)n1 + [H] | 117.9
- C-H: N#Cc1[c]c(F)cc(C(F)(F)F)n1 + [H] | 118.0
- C-C: [C]#N + Fc1c[c]nc(C(F)(F)F)c1 | 124.4
- C-F: N#Cc1c[c]cc(C(F)(F)F)n1 + [F] | 125.9

## N#Cc1cc(O)nc(CO)c1

- C-H: N#Cc1cc(O)nc([CH]O)c1 + [H] | 78.4
- C-O: [CH2]c1cc(C#N)cc(O)n1 + [OH] | 82.5
- O-H: N#Cc1cc([O])nc(CO)c1 + [H] | 96.8
- C-C: N#Cc1c[c]nc(O)c1 + [CH2]O | 98.3
- O-H: N#Cc1cc(O)nc(C[O])c1 + [H] | 105.6
- C-O: N#Cc1c[c]nc(CO)c1 + [OH] | 115.6
- C-H: N#Cc1[c]c(CO)nc(O)c1 + [H] | 116.7
- C-H: N#Cc1[c]c(O)nc(CO)c1 + [H] | 117.4
- C-C: [C]#N + OCc1c[c]cc(O)n1 | 130.9

## NC(=O)c1cc(C(F)(F)F)cc(Cl)n1

- C-Cl: NC(=O)c1cc(C(F)(F)F)c[c]n1 + [Cl] | 93.2
- C-C: N[C]=O + FC(F)(F)c1c[c]nc(Cl)c1 | 100.6
- C-N: [NH2] + O=[C]c1cc(C(F)(F)F)cc(Cl)n1 | 106.1
- C-C: NC(=O)c1c[c]cc(Cl)n1 + F[C](F)F | 107.5
- C-H: NC(=O)c1cc(C(F)(F)F)[c]c(Cl)n1 + [H] | 116.7
- C-F: NC(=O)c1cc([C](F)F)cc(Cl)n1 + [F] | 117.1
- N-H: [NH]C(=O)c1cc(C(F)(F)F)cc(Cl)n1 + [H] | 117.3
- C-H: NC(=O)c1[c]c(C(F)(F)F)cc(Cl)n1 + [H] | 118.2

## NC(=O)c1cc(C=O)nc(C(F)(F)F)c1

- C-H: NC(=O)c1cc([C]=O)nc(C(F)(F)F)c1 + [H] | 93.5
- C-C: NC(=O)c1c[c]nc(C(F)(F)F)c1 + [CH]=O | 93.7
- C-C: N[C]=O + O=Cc1c[c]cc(C(F)(F)F)n1 | 98.6
- C-N: [NH2] + O=[C]c1cc(C=O)nc(C(F)(F)F)c1 | 100.4
- C-C: NC(=O)c1c[c]nc(C=O)c1 + F[C](F)F | 103.3
- N-H: [NH]C(=O)c1cc(C=O)nc(C(F)(F)F)c1 + [H] | 111.6
- C-H: NC(=O)c1[c]c(C=O)nc(C(F)(F)F)c1 + [H] | 113.2
- C-H: NC(=O)c1[c]c(C(F)(F)F)nc(C=O)c1 + [H] | 113.2
- C-F: NC(=O)c1cc(C=O)nc([C](F)F)c1 + [F] | 117.3

## NC(=O)c1cc(CO)cc(C(=O)O)n1

- C-H: NC(=O)c1cc([CH]O)cc(C(=O)O)n1 + [H] | 81.6
- C-O: [CH2]c1cc(C(N)=O)nc(C(=O)O)c1 + [OH] | 81.9
- C-C: N[C]=O + O=C(O)c1cc(CO)c[c]n1 | 99.0
- C-C: NC(=O)c1c[c]cc(C(=O)O)n1 + [CH2]O | 100.0
- C-C: NC(=O)c1cc(CO)c[c]n1 + O=[C]O | 100.8
- C-N: [NH2] + O=[C]c1cc(CO)cc(C(=O)O)n1 | 103.9
- O-H: NC(=O)c1cc(C[O])cc(C(=O)O)n1 + [H] | 105.7
- O-H: NC(=O)c1cc(CO)cc(C([O])=O)n1 + [H] | 110.4
- C-O: NC(=O)c1cc(CO)cc([C]=O)n1 + [OH] | 110.5
- N-H: [NH]C(=O)c1cc(CO)cc(C(=O)O)n1 + [H] | 115.7
- C-H: NC(=O)c1[c]c(CO)cc(C(=O)O)n1 + [H] | 116.2
- C-H: NC(=O)c1cc(CO)[c]c(C(=O)O)n1 + [H] | 116.3